Molecules in contact (computed, isolated molecules, best geometry found, against the relaxed molecules far apart, from a machine-learned potential, ±0.4 kJ/mol):

pair: energy gained on contact (kJ/mol), closest contact
CO[SiH2]CF with C (methane): 4.0, O···H 2.73 Å